Bond strengths (calculated, gas phase, 298.15 K, some bonds left out, from a machine-learned potential, ±0.5 kcal/mol)

CCCSC(=O)CF:

bond	radicals formed	bond dissociation enthalpy (kcal/mol)
C-F	[CH2]C(=O)SCCC + [F] (fluorine atom)	104.2
C-H	[CH2]CCSC(=O)CF + [H] (hydrogen atom)	101.8
C-H	C[CH]CSC(=O)CF + [H] (hydrogen atom)	97.8
C-H	CC[CH]SC(=O)CF + [H] (hydrogen atom)	95.4
C-H	CCCSC(=O)[CH]F + [H] (hydrogen atom)	92.8
C-C	[CH3] (methyl radical) + [CH2]CSC(=O)CF	89.2
C-C	[CH2]C (ethyl radical) + [CH2]SC(=O)CF	84.0
C-C	CCCS[C]=O + [CH2]F	81.2
C-S	[CH2]CC + O=C([S])CF	78.6
C-S	CCC[S] + O=[C]CF	76.8

O=C(O)Nc1nnno1:

bond	radicals formed	bond dissociation enthalpy (kcal/mol)
O-H	[O]C(=O)Nc1nnno1 + [H] (hydrogen atom)	113.5
C-O	O=[C]Nc1nnno1 + [OH] (hydroxyl radical)	111.2
N-H	O=C(O)[N]c1nnno1 + [H] (hydrogen atom)	108.4
C-N	O=[C]O + [NH]c1nnno1	93.3

FCCCCCC1CC1:

bond	radicals formed	bond dissociation enthalpy (kcal/mol)
C-F	[F] (fluorine atom) + [CH2]CCCCC1CC1	113.2
C-H	FCCCCCC1[CH]C1 + [H] (hydrogen atom)	108.7
C-H	FCCCCC[C]1CC1 + [H] (hydrogen atom)	106.1
C-H	FC[CH]CCCC1CC1 + [H] (hydrogen atom)	99.8
C-H	F[CH]CCCCC1CC1 + [H] (hydrogen atom)	99.5
C-H	FCCC[CH]CC1CC1 + [H] (hydrogen atom)	99.3
C-H	FCC[CH]CCC1CC1 + [H] (hydrogen atom)	99.2
C-C	[CH2]CCCCF + [CH]1CC1	98.3
C-H	FCCCC[CH]C1CC1 + [H] (hydrogen atom)	97.2
C-C	[CH2]F + [CH2]CCCC1CC1	92.0
C-C	[CH2]CF + [CH2]CCC1CC1	90.1
C-C	[CH2]CCF + [CH2]CC1CC1	89.2
C-C	[CH2]CCCF + [CH2]C1CC1	86.3

COCC1NC1CO:

bond	radicals formed	bond dissociation enthalpy (kcal/mol)
O-H	COCC1NC1C[O] + [H] (hydrogen atom)	107.4
C-H	COCC1N[C]1CO + [H] (hydrogen atom)	106.3
C-H	COC[C]1NC1CO + [H] (hydrogen atom)	104.8
N-H	COCC1[N]C1CO + [H] (hydrogen atom)	96.9
C-H	[CH2]OCC1NC1CO + [H] (hydrogen atom)	96.8
C-C	COCC1[CH]N1 + [CH2]O	96.0
C-C	[CH2]OC + OCC1[CH]N1	94.4
C-O	[CH2]C1NC1COC + [OH] (hydroxyl radical)	93.9
C-H	CO[CH]C1NC1CO + [H] (hydrogen atom)	92.7
C-H	COCC1NC1[CH]O + [H] (hydrogen atom)	92.3
C-O	[CH3] (methyl radical) + [O]CC1NC1CO	83.6
C-O	C[O] (methoxy radical) + [CH2]C1NC1CO	83.0

N#CCC=CC1CC1O:

bond	radicals formed	bond dissociation enthalpy (kcal/mol)
C-C	[CH]=CCC#N + OC1[CH]C1	113.0
C-H	N#CC[C]=CC1CC1O + [H] (hydrogen atom)	110.8
C-H	N#CCC=CC1[CH]C1O + [H] (hydrogen atom)	109.2
C-H	N#CCC=[C]C1CC1O + [H] (hydrogen atom)	108.9
C-C	[C]#N + [CH2]C=CC1CC1O	105.6
C-O	N#CCC=CC1[CH]C1 + [OH] (hydroxyl radical)	104.3
C-H	N#CCC=CC1C[C]1O + [H] (hydrogen atom)	102.8
C-H	N#CCC=C[C]1CC1O + [H] (hydrogen atom)	95.9
C-C	[CH2]C#N + [CH]=CC1CC1O	95.4
C-H	N#C[CH]C=CC1CC1O + [H] (hydrogen atom)	80.4

CS(=O)(=O)C=NO:

bond	radicals formed	bond dissociation enthalpy (kcal/mol)
C-H	CS(=O)(=O)[C]=NO + [H] (hydrogen atom)	105.9
C-H	[CH2]S(=O)(=O)C=NO + [H] (hydrogen atom)	105.2
O-H	CS(=O)(=O)C=N[O] + [H] (hydrogen atom)	83.9
C-S	[CH3] (methyl radical) + O=[S](=O)C=NO	73.8
C-S	C[S](=O)=O + [CH]=NO	70.6
N-O	CS(=O)(=O)C=[N] + [OH] (hydroxyl radical)	60.2

C=CCNC=CC(N)=O:

bond	radicals formed	bond dissociation enthalpy (kcal/mol)
C-H	C=CCNC=[C]C(N)=O + [H] (hydrogen atom)	113.7
C-H	[CH]=CCNC=CC(N)=O + [H] (hydrogen atom)	111.4
C-H	C=[C]CNC=CC(N)=O + [H] (hydrogen atom)	109.4
N-H	C=CCNC=CC([NH])=O + [H] (hydrogen atom)	108.4
C-H	C=CCN[C]=CC(N)=O + [H] (hydrogen atom)	107.9
C-C	[CH]=CNCC=C + N[C]=O	107.7
C-N	C=CC[NH] + [CH]=CC(N)=O	107.6
C-N	C=CCNC=C[C]=O + [NH2] (amino radical)	98.6
C-C	[CH]=C (vinyl radical) + [CH2]NC=CC(N)=O	89.9
N-H	C=CC[N]C=CC(N)=O + [H] (hydrogen atom)	89.9
C-H	C=C[CH]NC=CC(N)=O + [H] (hydrogen atom)	81.6
C-N	[CH2]C=C (allyl radical) + [NH]C=CC(N)=O	61.0

O=C(O)CNO:

bond	radicals formed	bond dissociation enthalpy (kcal/mol)
C-O	O=[C]CNO + [OH] (hydroxyl radical)	109.5
C-C	O=[C]O + [CH2]NO	87.3
C-H	O=C(O)[CH]NO + [H] (hydrogen atom)	84.8
N-H	O=C(O)C[N]O + [H] (hydrogen atom)	84.0
C-N	[CH2]C(=O)O + [NH]O	65.5
N-O	[NH]CC(=O)O + [OH] (hydroxyl radical)	62.7